# Calculated geometry and vibrations of C[C@H](c1nnc(C(N)=O)o1)[C@H](NN)C(C)(C)CO, C10H19N5O3 (isolated molecules, Å, at the energy minimum)

Frequencies (harmonic, cm-1): 25, 37, 49, 76, 86, 117, 127, 169, 183, 187, 209, 218, 227, 233, 253, 268, 274, 296, 309, 338, 346, 361, 398, 414, 428, 470, 517, 538, 545, 564, 664, 667, 679, 718, 744, 762, 798, 806, 838, 886, 926, 942, 956, 977, 995, 997, 1008, 1033, 1051, 1058, 1096, 1102, 1106, 1134, 1153, 1188, 1190, 1214, 1232, 1263, 1282, 1310, 1319, 1336, 1357, 1389, 1395, 1400, 1408, 1422, 1427, 1459, 1472, 1493, 1496, 1501, 1505, 1513, 1519, 1526, 1538, 1580, 1592, 1625, 1657, 1790, 3019, 3022, 3029, 3032, 3058, 3076, 3077, 3097, 3102, 3117, 3120, 3125, 3178, 3429, 3506, 3565, 3599, 3640, 3743
Zero-point energy: 821 kJ/mol
Entropy at 298.15 K (vibrations below 60 cm^-1 counted as 60): 583.4 J/(mol K)
Rotational constants (GHz): 0.908, 0.204, 0.189

37
C[C@H](c1nnc(C(N)=O)o1)[C@H](NN)C(C)(C)CO
N -2.25 -4.26 -3.55
C 2.04 -0.69 -0.44
N -1.69 -1.74 -2.48
N 0.28 1.70 -0.69
C 0.04 0.52 2.94
H 0.51 1.15 -1.51
H 2.43 2.00 0.94
C -0.10 2.78 1.92
H 2.18 -0.06 -1.31
O -1.51 2.79 1.80
H 2.76 -0.38 0.32
C -1.10 -2.81 -2.08
C 2.04 1.58 1.86
H 2.56 0.65 2.08
H 0.54 -1.24 0.99
H 2.27 -1.72 -0.73
H -0.69 3.23 -1.52
H -1.67 2.77 0.84
H 0.33 0.98 3.89
O -0.69 -5.14 -2.14
N -0.94 2.41 -0.97
H -1.05 0.43 2.93
H 2.27 2.27 2.68
O -0.21 -2.60 -1.10
C 0.05 0.78 0.44
C 0.60 -0.62 0.10
C -0.30 -1.26 -0.91
H -1.03 0.64 0.55
H 0.36 3.45 1.19
N -1.16 -0.70 -1.71
C 0.53 1.38 1.78
C -1.32 -4.20 -2.58
H -2.46 -5.15 -3.96
H 0.48 -0.48 2.92
H 0.14 3.15 2.92
H -2.72 -3.43 -3.86
H -1.54 1.82 -1.54